## Conformers, calculated (isolated molecules, atoms numbered as in the SMILES, hydrogens last, machine-learned potential, ±0.1 kcal/mol)

### NC(=O)N1CCN(C2CC2)CC1

| conformer | shape | energy above the lowest (kcal/mol) |
| --- | --- | --- |
| 1 | H13-N1-C2-O3 -145°; N1-C2-N4-C5 172°; C6-N7-C8-C9 84° | 0.00 |
| 2 | H13-N1-C2-O3 14°; N1-C2-N4-C5 -172°; C6-N7-C8-C9 84° | 0.09 |
| 3 | H13-N1-C2-O3 -146°; N1-C2-N4-C5 -8°; C6-N7-C8-C9 151° | 3.08 |
| 4 | H13-N1-C2-O3 14°; N1-C2-N4-C5 -27°; C6-N7-C8-C9 -148° | 4.23 |
| 5 | H13-N1-C2-O3 13°; N1-C2-N4-C5 10°; C6-N7-C8-C9 -148° | 4.48 |

### NC(=O)N1CCN(CO)CC1

| conformer | shape | energy above the lowest (kcal/mol) |
| --- | --- | --- |
| 1 | H12-N1-C2-O3 146°; N1-C2-N4-C5 -172°; C6-N7-C8-O9 -167°; N7-C8-O9-H20 55° | 0.00 |
| 2 | H12-N1-C2-O3 14°; N1-C2-N4-C5 -171°; C6-N7-C8-O9 167°; N7-C8-O9-H20 -55° | 0.10 |
| 3 | H12-N1-C2-O3 14°; N1-C2-N4-C5 -27°; C6-N7-C8-O9 167°; N7-C8-O9-H20 -53° | 0.26 |
| 4 | H12-N1-C2-O3 146°; N1-C2-N4-C5 -172°; C6-N7-C8-O9 -64°; N7-C8-O9-H20 177° | 1.03 |
| 5 | H12-N1-C2-O3 145°; N1-C2-N4-C5 6°; C6-N7-C8-O9 167°; N7-C8-O9-H20 151° | 3.29 |

### NCN1CCN(Br)CC1

| conformer | shape | energy above the lowest (kcal/mol) |
| --- | --- | --- |
| 1 | H10-N1-C2-N3 -71°; N1-C2-N3-C4 69°; C2 on N3 equatorial; Br7 on N6 equatorial | 0.00 |
| 2 | H10-N1-C2-N3 168°; N1-C2-N3-C4 171°; C2 on N3 equatorial; Br7 on N6 equatorial | 0.20 |
| 3 | H10-N1-C2-N3 89°; N1-C2-N3-C4 -64°; C2 on N3 equatorial; Br7 on N6 equatorial | 1.18 |
| 4 | H10-N1-C2-N3 -45°; N1-C2-N3-C4 -72°; C2 on N3 axial; Br7 on N6 equatorial | 2.87 |
| 5 | H10-N1-C2-N3 -82°; N1-C2-N3-C4 -61°; C2 on N3 axial; Br7 on N6 equatorial | 4.48 |

### NCN1CCN(C(F)(F)F)CC1

| conformer | shape | energy above the lowest (kcal/mol) |
| --- | --- | --- |
| 1 | H13-N1-C2-N3 71°; N1-C2-N3-C4 169°; C5-N6-C7-F8 -65°; C2 on N3 equatorial; C7 on N6 equatorial | 0.00 |
| 2 | H13-N1-C2-N3 -170°; N1-C2-N3-C4 67°; C5-N6-C7-F8 176°; C2 on N3 equatorial; C7 on N6 equatorial | 0.16 |
| 3 | H13-N1-C2-N3 61°; N1-C2-N3-C4 -63°; C5-N6-C7-F8 56°; C2 on N3 equatorial; C7 on N6 equatorial | 0.25 |
| 4 | H13-N1-C2-N3 -152°; N1-C2-N3-C4 61°; C5-N6-C7-F8 64°; C2 on N3 equatorial; C7 on N6 equatorial | 1.08 |
| 5 | H13-N1-C2-N3 -49°; N1-C2-N3-C4 -70°; C5-N6-C7-F8 173°; C2 on N3 equatorial; C7 on N6 axial | 2.04 |

### NCN1CCN(C(N)=O)CC1

| conformer | shape | energy above the lowest (kcal/mol) |
| --- | --- | --- |
| 1 | H12-N1-C2-N3 71°; N1-C2-N3-C4 168°; C5-N6-C7-N8 -26°; N6-C7-N8-H20 -166° | 0.00 |
| 2 | H12-N1-C2-N3 49°; N1-C2-N3-C4 70°; C5-N6-C7-N8 -170°; N6-C7-N8-H20 -166° | 0.12 |
| 3 | H12-N1-C2-N3 71°; N1-C2-N3-C4 68°; C5-N6-C7-N8 8°; N6-C7-N8-H20 -38° | 0.30 |
| 4 | H12-N1-C2-N3 154°; N1-C2-N3-C4 -60°; C5-N6-C7-N8 24°; N6-C7-N8-H20 33° | 1.15 |
| 5 | H12-N1-C2-N3 -67°; N1-C2-N3-C4 167°; C5-N6-C7-N8 171°; N6-C7-N8-H20 32° | 3.24 |

### NCN1CCN(C2CC2)CC1

| conformer | shape | energy above the lowest (kcal/mol) |
| --- | --- | --- |
| 1 | H12-N1-C2-N3 -72°; N1-C2-N3-C4 70°; C5-N6-C7-C8 85°; C2 on N3 equatorial; C7 on N6 equatorial | 0.00 |
| 2 | H12-N1-C2-N3 -73°; N1-C2-N3-C4 -161°; C5-N6-C7-C8 -82°; C2 on N3 axial; C7 on N6 axial | 6.59 |
| 3 | H12-N1-C2-N3 175°; N1-C2-N3-C4 -68°; C5-N6-C7-C8 -83°; C2 on N3 axial; C7 on N6 axial | 6.77 |
| 4 | H12-N1-C2-N3 -45°; N1-C2-N3-C4 162°; C5-N6-C7-C8 51°; C2 on N3 axial; C7 on N6 equatorial | 7.47 |
| 5 | H12-N1-C2-N3 79°; N1-C2-N3-C4 61°; C5-N6-C7-C8 -83°; C2 on N3 axial; C7 on N6 axial | 8.32 |